**Electron affinities of radicals, calculated (gas phase, 298.15 K, from a machine-learned potential, ±0.5 kcal/mol)**

radical,anion,electron affinity (kcal/mol)
C[N]C1CCCN1,C[N-]C1CCCN1,21.0
C[N]C1CCCCN1,C[N-]C1CCCCN1,21.2
CNC1CCCC[N]1,CNC1CCCC[N-]1,21.3
CNC1CCC[N]1,CNC1CCC[N-]1,21.4
C[N]C1CCCCSC1,C[N-]C1CCCCSC1,23.4
C[N]C1CCCCC1F,C[N-]C1CCCCC1F,24.1
C[N]C1CCCCO1,C[N-]C1CCCCO1,29.0
C[N]C1CCCCCO1,C[N-]C1CCCCCO1,29.9
CNC1CCCC[C]1S(=O)(=O)c1cnccn1,CNC1CCCC[C-]1S(=O)(=O)c1cnccn1,53.8